## Computed bond lengths and angles (isolated molecules, atoms numbered as in the SMILES, hydrogens last)

### FC(F)(F)CCCc1ccccc1

bond: length (Å)
F1-C2: 1.339
C2-F3: 1.342
C2-F4: 1.340
C2-C5: 1.501
C5-C6: 1.522
C6-C7: 1.531
C7-C8: 1.505
C8:C9: 1.396
C9:C10: 1.389
C10:C11: 1.392
C11:C12: 1.389
C12:C13: 1.392
C13:C8: 1.393
C5-H14: 1.090
C5-H15: 1.091
C6-H16: 1.090
C6-H17: 1.091
C7-H18: 1.092
C7-H19: 1.091
C9-H20: 1.083
C10-H21: 1.081
C11-H22: 1.081
C12-H23: 1.081
C13-H24: 1.083

angle: value (degrees)
F1-C2-F3: 106.9
F1-C2-F4: 107.1
F1-C2-C5: 111.5
F3-C2-F4: 106.9
F3-C2-C5: 112.0
F4-C2-C5: 112.1
C2-C5-C6: 112.7
C5-C6-C7: 111.8
C6-C7-C8: 112.7
C7-C8-C9: 120.3
C7-C8-C13: 121.2
C9-C8-C13: 118.5
C8-C9-C10: 120.8
C9-C10-C11: 120.1

### FC(F)(F)OCCCc1ccccc1

bond: length (Å)
F1-C2: 1.340
C2-F3: 1.322
C2-F4: 1.339
C2-O5: 1.334
O5-C6: 1.444
C6-C7: 1.509
C7-C8: 1.532
C8-C9: 1.505
C9:C10: 1.396
C10:C11: 1.389
C11:C12: 1.392
C12:C13: 1.390
C13:C14: 1.392
C14:C9: 1.394
C6-H15: 1.089
C6-H16: 1.090
C7-H17: 1.092
C7-H18: 1.091
C8-H19: 1.091
C8-H20: 1.089
C10-H21: 1.083
C11-H22: 1.081
C12-H23: 1.081
C13-H24: 1.081
C14-H25: 1.083

angle: value (degrees)
F1-C2-F3: 108.1
F1-C2-F4: 106.4
F1-C2-O5: 112.7
F3-C2-F4: 108.2
F3-C2-O5: 108.5
F4-C2-O5: 112.7
C2-O5-C6: 115.1
O5-C6-C7: 107.1
C6-C7-C8: 113.3
C7-C8-C9: 112.1
C8-C9-C10: 120.3
C8-C9-C14: 121.1
C10-C9-C14: 118.6
C9-C10-C11: 120.9